Conformers (computed, isolated molecules, atoms numbered as in the SMILES, hydrogens last, from a machine-learned potential, ±0.004 eV)

Cc1nc(N(C)[C@H]2C[C@@H](Cl)[C@H](NN)CS2)c2cncc(N)c2n1:

conformer,shape,ΔE (eV)
1,N3-C4-N5-C6 -9°; C4-N5-C7-C8 141°; C9-C11-N12-N13 169°; C11-N12-N13-H36 153°; C19-C20-N21-H42 -28°; N5 on C7 equatorial; Cl10 on C9 equatorial; N12 on C11 equatorial,0.000
2,N3-C4-N5-C6 -10°; C4-N5-C7-C8 142°; C9-C11-N12-N13 177°; C11-N12-N13-H36 97°; C19-C20-N21-H42 29°; N5 on C7 equatorial; Cl10 on C9 equatorial; N12 on C11 equatorial,0.176
3,N3-C4-N5-C6 -9°; C4-N5-C7-C8 141°; C9-C11-N12-N13 -59°; C11-N12-N13-H36 -33°; C19-C20-N21-H42 -28°; N5 on C7 equatorial; Cl10 on C9 equatorial; N12 on C11 equatorial,0.193
4,N3-C4-N5-C6 -150°; C4-N5-C7-C8 144°; C9-C11-N12-N13 -59°; C11-N12-N13-H36 -32°; C19-C20-N21-H42 -30°; N5 on C7 equatorial; Cl10 on C9 equatorial; N12 on C11 equatorial,0.193
5,N3-C4-N5-C6 -32°; C4-N5-C7-C8 -46°; C9-C11-N12-N13 -49°; C11-N12-N13-H36 94°; C19-C20-N21-H42 166°; N5 on C7 equatorial; Cl10 on C9 equatorial; N12 on C11 equatorial,0.290

Cc1nc(N(C)[C@H]2C[C@@H](Cl)[C@@H](NN)CS2)c2cncc(N)c2n1:

conformer,shape,ΔE (eV)
1,N3-C4-N5-C6 -145°; C4-N5-C7-C8 152°; C9-C11-N12-N13 -56°; C11-N12-N13-H36 92°; C19-C20-N21-H42 -30°,0.000
2,N3-C4-N5-C6 -125°; C4-N5-C7-C8 59°; C9-C11-N12-N13 -160°; C11-N12-N13-H36 -154°; C19-C20-N21-H42 163°; N5 on C7 axial; Cl10 on C9 axial; N12 on C11 equatorial,0.079
3,N3-C4-N5-C6 -8°; C4-N5-C7-C8 141°; C9-C11-N12-N13 -173°; C11-N12-N13-H36 -93°; C19-C20-N21-H42 167°,0.172
4,N3-C4-N5-C6 -8°; C4-N5-C7-C8 141°; C9-C11-N12-N13 -173°; C11-N12-N13-H36 -35°; C19-C20-N21-H42 -164°,0.198
5,N3-C4-N5-C6 -7°; C4-N5-C7-C8 141°; C9-C11-N12-N13 -72°; C11-N12-N13-H36 89°; C19-C20-N21-H42 29°,0.226